Deprotonation enthalpies (calculated, gas phase, 298.15 K, machine-learned potential, ±2 kJ/mol)

**COc1cc(CCO)n[nH]1**

{"ion_formed": "COc1cc(CCO)n[n-]1", "atom": "N", "deprotonation_enthalpy_kj_per_mol": 1434.2}
{"ion_formed": "COc1cc(CC[O-])n[nH]1", "atom": "O", "deprotonation_enthalpy_kj_per_mol": 1566.7}

**CC(=O)NCNC(=O)NCCO**

{"ion_formed": "CC(=O)NC[N-]C(=O)NCCO", "atom": "N", "deprotonation_enthalpy_kj_per_mol": 1439.7}
{"ion_formed": "CC(=O)NCNC(=O)[N-]CCO", "atom": "N", "deprotonation_enthalpy_kj_per_mol": 1440.6}
{"ion_formed": "CC(=O)[N-]CNC(=O)NCCO", "atom": "N", "deprotonation_enthalpy_kj_per_mol": 1455.3}
{"ion_formed": "[CH2-]C(=O)NCNC(=O)NCCO", "atom": "C", "deprotonation_enthalpy_kj_per_mol": 1477.7}

**C#CC1CN([N+](=O)[O-])CCO1**

{"ion_formed": "[C-]#CC1CN([N+](=O)[O-])CCO1", "atom": "C", "deprotonation_enthalpy_kj_per_mol": 1528.0}

**O=C(O)c1cccc(CCO)c1**

{"ion_formed": "O=C([O-])c1cccc(CCO)c1", "atom": "O", "deprotonation_enthalpy_kj_per_mol": 1410.8}
{"ion_formed": "O=C(O)c1cccc(CC[O-])c1", "atom": "O", "deprotonation_enthalpy_kj_per_mol": 1534.3}

**CCCC(=O)Nc1cccc(SC)c1**

{"ion_formed": "CCCC(=O)[N-]c1cccc(SC)c1", "atom": "N", "deprotonation_enthalpy_kj_per_mol": 1443.7}
{"ion_formed": "CC[CH-]C(=O)Nc1cccc(SC)c1", "atom": "C", "deprotonation_enthalpy_kj_per_mol": 1521.6}